Computed heats of reaction (isolated molecules, 298.15 K, ±0.05 eV)

{"reaction": "CN1CCC2CC(C(F)F)CCC21COc1nncs1 + ClCl → CN1CCC2CC(Cl)(C(F)F)CCC21COc1nncs1 + Cl", "delta_h_ev": -1.185}